Effects of one substituent (computed, gas phase, 298.15 K, machine-learned potential, ±0.03 eV)

Bond dissociation enthalpy:

substituent      molecule                         product                                   bond dissociation enthalpy (eV)
H                S=CCCCl                          S=C[CH]CCl + [H]                          3.458
carboxy          O=C(O)C(=S)CCCl                  O=C(O)C(=S)[CH]CCl + [H]                  3.489
methoxycarbonyl  COC(=O)C(=S)CCCl                 COC(=O)C(=S)[CH]CCl + [H]                 3.511
4-nitrophenyl    O=[N+]([O-])c1ccc(C(=S)CCCl)cc1  O=[N+]([O-])c1ccc(C(=S)[CH]CCl)cc1 + [H]  3.531
ethynyl          C#CC(=S)CCCl                     C#CC(=S)[CH]CCl + [H]                     3.533
isopropyl        CC(C)C(=S)CCCl                   CC(C)C(=S)[CH]CCl + [H]                   3.564
amino            NC(=S)CCCl                       NC(=S)[CH]CCl + [H]                       3.914

Deprotonation enthalpy:

substituent     molecule                       product                        deprotonation enthalpy (eV)
nitro           CC(C)c1cc([N+](=O)[O-])[nH]n1  CC(C)c1cc([N+](=O)[O-])[n-]n1  14.432
carbamoyl       CC(C)c1cc(C(N)=O)[nH]n1        CC(C)c1cc(C(N)=O)[n-]n1        14.770
cyanomethyl     CC(C)c1cc(CC#N)[nH]n1          CC(C)c1cc(CC#N)[n-]n1          14.852
acetoxy         CC(=O)Oc1cc(C(C)C)n[nH]1       CC(=O)Oc1cc(C(C)C)n[n-]1       14.881
ethynyl         C#Cc1cc(C(C)C)n[nH]1           C#Cc1cc(C(C)C)n[n-]1           15.011
fluoromethyl    CC(C)c1cc(CF)[nH]n1            CC(C)c1cc(CF)[n-]n1            15.016
4-methylphenyl  Cc1ccc(-c2cc(C(C)C)n[nH]2)cc1  Cc1ccc(-c2cc(C(C)C)n[n-]2)cc1  15.060
benzyl          CC(C)c1cc(Cc2ccccc2)[nH]n1     CC(C)c1cc(Cc2ccccc2)[n-]n1     15.193
aminomethyl     CC(C)c1cc(CN)[nH]n1            CC(C)c1cc(CN)[n-]n1            15.253
dimethylamino   CC(C)c1cc(N(C)C)[nH]n1         CC(C)c1cc(N(C)C)[n-]n1         15.274
allyl           C=CCc1cc(C(C)C)n[nH]1          C=CCc1cc(C(C)C)n[n-]1          15.283
amino           CC(C)c1cc(N)[nH]n1             CC(C)c1cc(N)[n-]n1             15.304
H               CC(C)c1cc[nH]n1                CC(C)c1cc[n-]n1                15.360

Loss of carbon dioxide:

substituent     molecule                        product                         reaction enthalpy (eV)
cyano           CC(=O)NCC(C#N)C(=O)O            CC(=O)NCCC#N + O=C=O            -0.461
difluoromethyl  CC(=O)NCC(C(=O)O)C(F)F          CC(=O)NCCC(F)F + O=C=O          -0.306
4-cyanophenyl   CC(=O)NCC(C(=O)O)c1ccc(C#N)cc1  CC(=O)NCCc1ccc(C#N)cc1 + O=C=O  -0.262
4-fluorophenyl  CC(=O)NCC(C(=O)O)c1ccc(F)cc1    CC(=O)NCCc1ccc(F)cc1 + O=C=O    -0.240
H               CC(=O)NCCC(=O)O                 CCNC(C)=O + O=C=O               -0.198
methyl          CC(=O)NCC(C)C(=O)O              CCCNC(C)=O + O=C=O              -0.156